Deprotonation enthalpies of CS(=O)C1C=CC2=CC=CC21, calculated (isolated molecules, 298.15 K, from a machine-learned potential, ±2 kJ/mol):

| ion formed | atom | deprotonation enthalpy (kJ/mol) |
| --- | --- | --- |
| CS(=O)[C-]1C=CC2=CC=CC21 | C | 1488 |
| [CH2-]S(=O)C1C=CC2=CC=CC21 | C | 1547 |